# Geometry, computed (isolated molecules, Å, at the energy minimum)

22
C6H12N2OS
C 2.1232 0.7022 -0.4137
C -0.4908 0.8469 0.4149
O -3.1748 2.1626 2.4395
C -1.4397 1.1753 1.5162
H 0.8405 -2.7595 -2.0574
H -1.3235 0.6998 2.4880
H 2.5027 -1.1096 -1.4878
H -0.2897 -1.2265 0.9770
H -3.8234 2.8091 2.1535
S 1.1652 1.3568 0.9718
C 1.8605 -0.7722 -0.6688
H -1.5620 -0.8969 -0.2016
N 0.2430 -2.4665 -1.2948
H 2.1136 -1.3604 0.2146
H -0.7093 -2.6667 -1.5731
H 1.9072 1.2941 -1.3049
H -0.7651 1.4384 -0.4600
H 3.1646 0.8742 -0.1462
C 0.4094 -1.0394 -1.0363
N -2.3807 2.0035 1.2963
C -0.5372 -0.6435 0.0872
H 0.1663 -0.4216 -1.9143

Structure: N[C@@H]1CCS[C@H](/C=N/O)C1